**Proton affinities, calculated (isolated molecules, 298.15 K, machine-learned potential, ±0.02 eV)**

CC(=O)Nc1cc(CO)n[nH]1:

ion formed                 atom  proton affinity (eV)
CC(=O)Nc1cc(CO)[nH+][nH]1  N     9.908
CC(=[OH+])Nc1cc(CO)n[nH]1  O     8.862

CC(=O)Nc1cc(Cc2ccccc2)n[nH]1:

ion formed                        atom  proton affinity (eV)
CC(=O)Nc1cc(Cc2ccccc2)[nH+][nH]1  N     10.033
CC(=[OH+])Nc1cc(Cc2ccccc2)n[nH]1  O     8.844

CC(=O)Nc1cc(Cl)n[nH]1:

ion formed                 atom  proton affinity (eV)
CC(=[OH+])Nc1cc(Cl)n[nH]1  O     8.573

CC(=O)Nc1cc(F)[nH]n1:

ion formed                atom  proton affinity (eV)
CC(=O)Nc1cc(F)[nH][nH+]1  N     9.486
CC(=[OH+])Nc1cc(F)[nH]n1  O     9.444